Computed isomers (gas phase, 298.15 K):

C11H12N6O (±0.3 kcal/mol):

{"isomer": "CNc1ccnc(/C=C(/C=N\\O)c2nc[nH]n2)c1", "delta_h_relative_to_the_lowest_isomer_listed_kcal_per_mol": 3.5}
{"isomer": "CNc1ccnc(/C=C(\\C=N/O)c2nc[nH]n2)c1", "delta_h_relative_to_the_lowest_isomer_listed_kcal_per_mol": 0.7}
{"isomer": "CNc1ccnc(/C=C(/C=N/O)c2nc[nH]n2)c1", "delta_h_relative_to_the_lowest_isomer_listed_kcal_per_mol": 0.0}
{"isomer": "CNc1ccnc(/C=C(\\C=N\\O)c2nc[nH]n2)c1", "delta_h_relative_to_the_lowest_isomer_listed_kcal_per_mol": 0.0}

C6H6ClN3O2 (±0.5 kcal/mol):

{"isomer": "O=[N+]([O-])CNc1cccnc1Cl", "delta_h_relative_to_the_lowest_isomer_listed_kcal_per_mol": 72.6}
{"isomer": "CC(=O)O/N=C(\\Cl)c1cc[nH]n1", "delta_h_relative_to_the_lowest_isomer_listed_kcal_per_mol": 51.6}
{"isomer": "NC(=O)c1cc(Cl)[nH]c1/C=N\\O", "delta_h_relative_to_the_lowest_isomer_listed_kcal_per_mol": 31.4}
{"isomer": "NC(=O)c1cncn1C(=O)CCl", "delta_h_relative_to_the_lowest_isomer_listed_kcal_per_mol": 0.0}

C16H20N2O2 (±0.9 kcal/mol):

{"isomer": "C#Cc1cccc(OC)c1N(C)[C@@]1(C=O)CCCCN1", "delta_h_relative_to_the_lowest_isomer_listed_kcal_per_mol": 81.1}
{"isomer": "COc1cc(N)cc([C@@H](N)CCc2ccccc2)c1O", "delta_h_relative_to_the_lowest_isomer_listed_kcal_per_mol": 18.2}
{"isomer": "C=C(C(=O)O)[C@@H]1CCC[C@@]2(C)CNc3ccncc3[C@@H]12", "delta_h_relative_to_the_lowest_isomer_listed_kcal_per_mol": 0.0}

C13H10N2O5 (±0.9 kcal/mol):

{"isomer": "C#Cc1ccnc(C[C@@H](CC(=O)O)OC#C[N+](=O)[O-])c1", "delta_h_relative_to_the_lowest_isomer_listed_kcal_per_mol": 148.3}
{"isomer": "CC(=O)N(C(=O)c1cccc(C(=O)O)c1)c1ccno1", "delta_h_relative_to_the_lowest_isomer_listed_kcal_per_mol": 0.0}

C9H15N (±0.2 kcal/mol):

{"isomer": "C=CCN/C=C\\C1CCC1", "delta_h_relative_to_the_lowest_isomer_listed_kcal_per_mol": 1.0}
{"isomer": "C=CCN/C=C/C1CCC1", "delta_h_relative_to_the_lowest_isomer_listed_kcal_per_mol": 0.0}

C7H7F3O3 (±0.2 kcal/mol):

{"isomer": "O=C(O)C/C=C\\C=C/OC(F)(F)F", "delta_h_relative_to_the_lowest_isomer_listed_kcal_per_mol": 1.6}
{"isomer": "O=C(O)C/C=C\\C=C\\OC(F)(F)F", "delta_h_relative_to_the_lowest_isomer_listed_kcal_per_mol": 1.5}
{"isomer": "O=C(O)C/C=C/C=C/OC(F)(F)F", "delta_h_relative_to_the_lowest_isomer_listed_kcal_per_mol": 0.5}
{"isomer": "O=C(O)C/C=C/C=C\\OC(F)(F)F", "delta_h_relative_to_the_lowest_isomer_listed_kcal_per_mol": 0.0}

C6H7NO3 (±0.2 kcal/mol):

{"isomer": "C#C[C@@H]1CO[C@H](ON=O)C1", "delta_h_relative_to_the_lowest_isomer_listed_kcal_per_mol": 0.3}
{"isomer": "C#C[C@@H]1CO[C@@H](ON=O)C1", "delta_h_relative_to_the_lowest_isomer_listed_kcal_per_mol": 0.0}

C19H18N4O (±0.3 kcal/mol):

{"isomer": "N[C@@H]1C[C@@H](C(=O)Nc2ncccn2)Cc2cc3ccccc3cc21", "delta_h_relative_to_the_lowest_isomer_listed_kcal_per_mol": 0.4}
{"isomer": "N[C@@H]1C[C@H](C(=O)Nc2ncccn2)Cc2cc3ccccc3cc21", "delta_h_relative_to_the_lowest_isomer_listed_kcal_per_mol": 0.0}